**Effects of one substituent, computed (gas phase, 298.15 K, ±2 kJ/mol)**

Bond dissociation enthalpy

substituent: molecule; product; bond dissociation enthalpy (kJ/mol)
4-fluorophenyl: CC(C)OC(=O)Cc1ccc(F)cc1; CC(C)OC(=O)[CH]c1ccc(F)cc1 + [H]; 353
dihydroxyboryl: CC(C)OC(=O)CB(O)O; CC(C)OC(=O)[CH]B(O)O + [H]; 393
ethyl: CCCC(=O)OC(C)C; CC[CH]C(=O)OC(C)C + [H]; 394
tert-butyl: CC(C)OC(=O)CC(C)(C)C; CC(C)OC(=O)[CH]C(C)(C)C + [H]; 397
trimethylsilyl: CC(C)OC(=O)C[Si](C)(C)C; CC(C)OC(=O)[CH][Si](C)(C)C + [H]; 405

phenyl: CS(=O)(=O)C1CCN(c2ccccc2)C1; CS(=O)(=O)C1C[CH]N(c2ccccc2)C1 + [H]; 372
vinyl: C=CN1CCC(S(C)(=O)=O)C1; C=CN1[CH]CC(S(C)(=O)=O)C1 + [H]; 372
aminomethyl: CS(=O)(=O)C1CCN(CN)C1; CS(=O)(=O)C1C[CH]N(CN)C1 + [H]; 382
acetamido: CC(=O)NN1CCC(S(C)(=O)=O)C1; CC(=O)NN1[CH]CC(S(C)(=O)=O)C1 + [H]; 384
nitro: CS(=O)(=O)C1CCN([N+](=O)[O-])C1; CS(=O)(=O)C1C[CH]N([N+](=O)[O-])C1 + [H]; 386

Proton affinity

substituent: molecule; product; proton affinity (kJ/mol)
trifluoromethyl: NC(C(=O)OCBr)C(F)(F)F; [NH3+]C(C(=O)OCBr)C(F)(F)F; 849
methoxy: COC(N)C(=O)OCBr; COC([NH3+])C(=O)OCBr; 885
carboxy: NC(C(=O)O)C(=O)OCBr; [NH3+]C(C(=O)O)C(=O)OCBr; 890
hydroxymethyl: NC(CO)C(=O)OCBr; [NH3+]C(CO)C(=O)OCBr; 911
carbamoyl: NC(=O)C(N)C(=O)OCBr; NC(=O)C([NH3+])C(=O)OCBr; 916